Calculated acidities (gas phase, 298.15 K, machine-learned potential, ±2 kJ/mol)

NC(Cl)C1(C=NO)CCNCO1

ion formed	atom	deprotonation enthalpy (kJ/mol)
NC(Cl)C1(C=N[O-])CCNCO1	O	1471
NC(Cl)C1(C=NO)CC[N-]CO1	N	1576

N#CC1CCC1CCO

ion formed	atom	deprotonation enthalpy (kJ/mol)
N#CC1CCC1CC[O-]	O	1526
N#C[C-]1CCC1CCO	C	1546

CCN1C(C(=O)Oc2cc3c(Cl)cccc3cc2C)C1C(C)(C)C

ion formed	atom	deprotonation enthalpy (kJ/mol)
CCN1[C-](C(=O)Oc2cc3c(Cl)cccc3cc2C)C1C(C)(C)C	C	1525

C1CC2CC2CCN1

ion formed	atom	deprotonation enthalpy (kJ/mol)
C1CC2CC2CC[N-]1	N	1632

C[Si](C)(C)c1ccc(C(=O)O)[nH]1

ion formed	atom	deprotonation enthalpy (kJ/mol)
C[Si](C)(C)c1ccc(C(=O)O)[n-]1	N	1411
C[Si](C)(C)c1ccc(C(=O)[O-])[nH]1	O	1416

c1ccc(CCCc2c[nH]cn2)nc1

ion formed	atom	deprotonation enthalpy (kJ/mol)
c1ccc(CCCc2c[n-]cn2)nc1	N	1440

C#Cc1nc(C)nn1C

ion formed	atom	deprotonation enthalpy (kJ/mol)
[C-]#Cc1nc(C)nn1C	C	1508